# Proton affinities of C#CCN=CCC, computed (isolated molecules, 298.15 K, from a machine-learned potential, ±0.4 kcal/mol)

{"ion_formed": "C#CC[NH+]=CCC", "atom": "N", "proton_affinity_kcal_per_mol": 222.6}